Computed conformers of CC(=O)NC/C(=C\F)n1cnnc1N (isolated molecules, atoms numbered as in the SMILES, hydrogens last, ±0.4 kJ/mol):

| conformer | shape | energy above the lowest (kJ/mol) |
| --- | --- | --- |
| 1 | C1-C2-N4-C5 -171°; C2-N4-C5-C6 59°; N4-C5-C6-C7 -142°; C5-C6-N9-C10 60°; N12-C13-N14-H23 -134°; hydrogen bond N14-H···O3 2.08 Å | 0.00 |
| 2 | C1-C2-N4-C5 174°; C2-N4-C5-C6 -67°; N4-C5-C6-C7 -39°; C5-C6-N9-C10 129°; N12-C13-N14-H23 16°; hydrogen bond N14-H···O3 1.93 Å | 2.37 |
| 3 | C1-C2-N4-C5 -167°; C2-N4-C5-C6 62°; N4-C5-C6-C7 -156°; C5-C6-N9-C10 -106°; N12-C13-N14-H23 -133° | 5.84 |
| 4 | C1-C2-N4-C5 -178°; C2-N4-C5-C6 114°; N4-C5-C6-C7 131°; C5-C6-N9-C10 -35°; N12-C13-N14-H23 12° | 14.32 |
| 5 | C1-C2-N4-C5 177°; C2-N4-C5-C6 -78°; N4-C5-C6-C7 -57°; C5-C6-N9-C10 -51°; N12-C13-N14-H23 12° | 15.38 |